Conformers (computed, isolated molecules, atoms numbered as in the SMILES, hydrogens last, ±0.4 kJ/mol)

**C[S@](=O)[C@@H]1C(=O)NC(=O)[C@H]1CCO**

conformer,shape,relative energy (kJ/mol)
1,C1-S2-C4-C5 -80°; C8-C10-C11-C12 -169°; C10-C11-C12-O13 -63°; C11-C12-O13-H24 91°; hydrogen bond O13-H···O3 1.84 Å,0.00
2,C1-S2-C4-C5 -76°; C8-C10-C11-C12 -175°; C10-C11-C12-O13 57°; C11-C12-O13-H24 -90°; hydrogen bond O13-H···O3 1.91 Å,4.53
3,C1-S2-C4-C5 -75°; C8-C10-C11-C12 71°; C10-C11-C12-O13 -44°; C11-C12-O13-H24 -61°,16.02
4,C1-S2-C4-C5 -77°; C8-C10-C11-C12 -66°; C10-C11-C12-O13 81°; C11-C12-O13-H24 -64°; hydrogen bond O13-H···O9 1.92 Å,18.59
5,C1-S2-C4-C5 -77°; C8-C10-C11-C12 44°; C10-C11-C12-O13 52°; C11-C12-O13-H24 -178°,18.64

**C[S@](=O)[C@@H]1C(=O)NC(=O)[C@@H]1CCO**

conformer,shape,relative energy (kJ/mol)
1,C1-S2-C4-C5 -69°; C8-C10-C11-C12 164°; C10-C11-C12-O13 -56°; C11-C12-O13-H24 180°,0.00
2,C1-S2-C4-C5 -69°; C8-C10-C11-C12 65°; C10-C11-C12-O13 -80°; C11-C12-O13-H24 74°; hydrogen bond O13-H···O9 1.98 Å,1.07
3,C1-S2-C4-C5 -68°; C8-C10-C11-C12 -44°; C10-C11-C12-O13 -52°; C11-C12-O13-H24 -67°,1.30
4,C1-S2-C4-C5 -170°; C8-C10-C11-C12 -43°; C10-C11-C12-O13 -49°; C11-C12-O13-H24 -58°; hydrogen bond O13-H···O3 1.83 Å,1.31
5,C1-S2-C4-C5 -70°; C8-C10-C11-C12 -58°; C10-C11-C12-O13 55°; C11-C12-O13-H24 57°,3.33

**C#CCC/C=C\C(=C)C**

conformer,shape,relative energy (kJ/mol)
1,C2-C3-C4-C5 -63°; C3-C4-C5-C6 -136°; C5-C6-C7-C8 -44°,0.00
2,C2-C3-C4-C5 -178°; C3-C4-C5-C6 -109°; C5-C6-C7-C8 48°,0.33
3,C2-C3-C4-C5 -177°; C3-C4-C5-C6 -101°; C5-C6-C7-C8 -180°,0.46
4,C2-C3-C4-C5 -178°; C3-C4-C5-C6 -135°; C5-C6-C7-C8 -44°,0.65
5,C2-C3-C4-C5 65°; C3-C4-C5-C6 -121°; C5-C6-C7-C8 -55°,1.37

**CCO[C@H]1C[C@H](Cl)[C@H]([N+](=O)[O-])C1**

conformer,shape,relative energy (kJ/mol)
1,C1-C2-O3-C4 -178°; C2-O3-C4-C5 82°; C6-C8-N9-O10 108°,0.00
2,C1-C2-O3-C4 179°; C2-O3-C4-C5 165°; C6-C8-N9-O10 -124°,1.07
3,C1-C2-O3-C4 179°; C2-O3-C4-C5 78°; C6-C8-N9-O10 -118°,2.38
4,C1-C2-O3-C4 84°; C2-O3-C4-C5 83°; C6-C8-N9-O10 108°,4.82

**CCO[C@H]1C[C@H](Cl)[C@@H]([N+](=O)[O-])C1**

conformer,shape,relative energy (kJ/mol)
1,C1-C2-O3-C4 -178°; C2-O3-C4-C5 169°; C6-C8-N9-O10 51°,0.00
2,C1-C2-O3-C4 178°; C2-O3-C4-C5 80°; C6-C8-N9-O10 45°,0.76
3,C1-C2-O3-C4 176°; C2-O3-C4-C5 73°; C6-C8-N9-O10 -148°,1.77
4,C1-C2-O3-C4 -177°; C2-O3-C4-C5 171°; C6-C8-N9-O10 -148°,2.28
5,C1-C2-O3-C4 -69°; C2-O3-C4-C5 100°; C6-C8-N9-O10 -145°,7.67

**CCO[C@H]1C[C@@H](Cl)[C@H]([N+](=O)[O-])C1**

conformer,shape,relative energy (kJ/mol)
1,C1-C2-O3-C4 175°; C2-O3-C4-C5 71°; C6-C8-N9-O10 -45°,0.00
2,C1-C2-O3-C4 -179°; C2-O3-C4-C5 165°; C6-C8-N9-O10 -51°,0.59
3,C1-C2-O3-C4 -178°; C2-O3-C4-C5 171°; C6-C8-N9-O10 -93°,1.64
4,C1-C2-O3-C4 174°; C2-O3-C4-C5 71°; C6-C8-N9-O10 -51°,2.68
5,C1-C2-O3-C4 -174°; C2-O3-C4-C5 171°; C6-C8-N9-O10 -52°,3.44